Conformers, computed (gas phase, atoms numbered as in the SMILES, hydrogens last, machine-learned potential, ±0.4 kJ/mol)

CC[C@@H](c1n[nH]c(N(C)C)n1)[C@H]1CC[C@H](C)C1:

{"conformer": "1", "shape": "C1-C2-C3-C4 60°; C2-C3-C4-N5 -124°; N6-C7-N8-C9 -21°; C2-C3-C12-C13 59°", "delta_e_kj_per_mol": 0.0}
{"conformer": "2", "shape": "C1-C2-C3-C4 58°; C2-C3-C4-N5 -116°; N6-C7-N8-C9 21°; C2-C3-C12-C13 59°", "delta_e_kj_per_mol": 0.1}
{"conformer": "3", "shape": "C1-C2-C3-C4 61°; C2-C3-C4-N5 -135°; N6-C7-N8-C9 21°; C2-C3-C12-C13 169°", "delta_e_kj_per_mol": 0.6}
{"conformer": "4", "shape": "C1-C2-C3-C4 61°; C2-C3-C4-N5 -120°; N6-C7-N8-C9 -19°; C2-C3-C12-C13 64°", "delta_e_kj_per_mol": 2.3}
{"conformer": "5", "shape": "C1-C2-C3-C4 -68°; C2-C3-C4-N5 -95°; N6-C7-N8-C9 161°; C2-C3-C12-C13 56°", "delta_e_kj_per_mol": 5.5}

COc1ccc(COc2ccnnc2)cn1:

{"conformer": "1", "shape": "C1-O2-C3-C4 -179°; C5-C6-C7-O8 39°; C6-C7-O8-C9 71°; C7-O8-C9-C10 2°", "delta_e_kj_per_mol": 0.0}
{"conformer": "2", "shape": "C1-O2-C3-C4 -180°; C5-C6-C7-O8 -64°; C6-C7-O8-C9 178°; C7-O8-C9-C10 2°", "delta_e_kj_per_mol": 0.6}
{"conformer": "3", "shape": "C1-O2-C3-C4 180°; C5-C6-C7-O8 -70°; C6-C7-O8-C9 -179°; C7-O8-C9-C10 -180°", "delta_e_kj_per_mol": 2.7}
{"conformer": "4", "shape": "C1-O2-C3-C4 180°; C5-C6-C7-O8 63°; C6-C7-O8-C9 -178°; C7-O8-C9-C10 178°", "delta_e_kj_per_mol": 2.8}
{"conformer": "5", "shape": "C1-O2-C3-C4 179°; C5-C6-C7-O8 -148°; C6-C7-O8-C9 72°; C7-O8-C9-C10 -1°", "delta_e_kj_per_mol": 2.8}

COC(=O)c1cc(C(N)=O)c2snnc2c1Cc1cccs1:

{"conformer": "1", "shape": "C1-O2-C3-O4 0°; O2-C3-C5-C6 -13°; C6-C7-C8-N9 5°; C7-C8-N9-H27 173°; C15-C16-C17-C18 91°", "delta_e_kj_per_mol": 0.0}
{"conformer": "2", "shape": "C1-O2-C3-O4 0°; O2-C3-C5-C6 -20°; C6-C7-C8-N9 6°; C7-C8-N9-H27 17°; C15-C16-C17-C18 100°", "delta_e_kj_per_mol": 0.1}
{"conformer": "3", "shape": "C1-O2-C3-O4 -4°; O2-C3-C5-C6 155°; C6-C7-C8-N9 3°; C7-C8-N9-H27 174°; C15-C16-C17-C18 108°", "delta_e_kj_per_mol": 2.3}
{"conformer": "4", "shape": "C1-O2-C3-O4 -5°; O2-C3-C5-C6 152°; C6-C7-C8-N9 4°; C7-C8-N9-H27 13°; C15-C16-C17-C18 114°", "delta_e_kj_per_mol": 2.5}